Computed electron affinities of radicals (gas phase, 298.15 K, ±0.4 kcal/mol)

| radical | anion | electron affinity (kcal/mol) |
| --- | --- | --- |
| [O]C(S)C(F)(F)F | [O-]C(S)C(F)(F)F | 75.1 |
| OC([S])C(F)(F)F | OC([S-])C(F)(F)F | 70.3 |